## Conformers, computed (isolated molecules, atoms numbered as in the SMILES, hydrogens last, machine-learned potential, ±0.4 kJ/mol)

### CC(C)[C@H]1C(=O)N[C@H]1Oc1ccccc1

conformer: shape | energy above the lowest (kJ/mol)
1: C1-C2-C4-C5 65°; N7-C8-O9-C10 -74°; C8-O9-C10-C11 -1° | 0.0
2: C1-C2-C4-C5 86°; N7-C8-O9-C10 -174°; C8-O9-C10-C11 170° | 4.2
3: C1-C2-C4-C5 88°; N7-C8-O9-C10 -77°; C8-O9-C10-C11 3° | 4.8
4: C1-C2-C4-C5 -173°; N7-C8-O9-C10 -151°; C8-O9-C10-C11 -22° | 5.9
5: C1-C2-C4-C5 65°; N7-C8-O9-C10 -74°; C8-O9-C10-C11 -77° | 6.6

### CS(=O)(=O)[C@H](Cl)COc1ccccc1

1: C1-S2-C5-Cl6 54°; S2-C5-C7-O8 67°; C5-C7-O8-C9 177°; C7-O8-C9-C10 5° | 0.0
2: C1-S2-C5-Cl6 -53°; S2-C5-C7-O8 -164°; C5-C7-O8-C9 75°; C7-O8-C9-C10 -174° | 0.9
3: C1-S2-C5-Cl6 -54°; S2-C5-C7-O8 -168°; C5-C7-O8-C9 -179°; C7-O8-C9-C10 179° | 2.6
4: C1-S2-C5-Cl6 61°; S2-C5-C7-O8 -165°; C5-C7-O8-C9 75°; C7-O8-C9-C10 6° | 5.5

### CCC(=O)/C=C/[C@H](O)CC(C)=O

1: C1-C2-C3-O4 -1°; C2-C3-C5-C6 178°; C5-C6-C7-O8 1°; C6-C7-O8-H21 176°; C6-C7-C9-C10 -177°; hydrogen bond O8-H···O12 2.06 Å | 0.0
2: C1-C2-C3-O4 0°; C2-C3-C5-C6 1°; C5-C6-C7-O8 2°; C6-C7-O8-H21 174°; C6-C7-C9-C10 -177°; hydrogen bond O8-H···O12 2.09 Å | 4.0
3: C1-C2-C3-O4 -1°; C2-C3-C5-C6 179°; C5-C6-C7-O8 1°; C6-C7-O8-H21 -74°; C6-C7-C9-C10 66°; hydrogen bond O8-H···O12 1.97 Å | 4.7
4: C1-C2-C3-O4 -1°; C2-C3-C5-C6 -4°; C5-C6-C7-O8 -130°; C6-C7-O8-H21 -68°; C6-C7-C9-C10 63°; hydrogen bond O8-H···O12 2.06 Å | 7.8
5: C1-C2-C3-O4 -96°; C2-C3-C5-C6 5°; C5-C6-C7-O8 3°; C6-C7-O8-H21 174°; C6-C7-C9-C10 -177°; hydrogen bond O8-H···O12 2.09 Å | 8.3

### O=[N+]([O-])c1ccc(CSC[SiH3])cc1

1: O1-N2-C4-C5 1°; C6-C7-C8-S9 -108°; C7-C8-S9-C10 61°; C8-S9-C10-Si11 179° | 0.0
2: O1-N2-C4-C5 180°; C6-C7-C8-S9 -114°; C7-C8-S9-C10 58°; C8-S9-C10-Si11 74° | 0.5
3: O1-N2-C4-C5 179°; C6-C7-C8-S9 -67°; C7-C8-S9-C10 -57°; C8-S9-C10-Si11 -74° | 0.6
4: O1-N2-C4-C5 1°; C6-C7-C8-S9 -107°; C7-C8-S9-C10 61°; C8-S9-C10-Si11 -101° | 4.2
5: O1-N2-C4-C5 -180°; C6-C7-C8-S9 -88°; C7-C8-S9-C10 -180°; C8-S9-C10-Si11 180° | 5.0

### O[C@H](c1ccccn1)[C@@H]1CCc2cccnc2CC1

1: H20-O1-C2-C3 19°; O1-C2-C3-C4 156°; O1-C2-C9-C10 -166°; hydrogen bond O1-H···N8 2.00 Å | 0.0
2: H20-O1-C2-C3 36°; O1-C2-C3-C4 138°; O1-C2-C9-C10 -55°; hydrogen bond O1-H···N8 2.13 Å | 0.2
3: H20-O1-C2-C3 4°; O1-C2-C3-C4 174°; O1-C2-C9-C10 63°; hydrogen bond O1-H···N8 1.95 Å | 6.9
4: H20-O1-C2-C3 6°; O1-C2-C3-C4 172°; O1-C2-C9-C10 59°; hydrogen bond O1-H···N8 1.94 Å | 10.1
5: H20-O1-C2-C3 -180°; O1-C2-C3-C4 -24°; O1-C2-C9-C10 -167° | 10.4

### BrCOCC1CCC1

1: Br1-C2-O3-C4 73°; C2-O3-C4-C5 177°; O3-C4-C5-C6 53° | 0.0
2: Br1-C2-O3-C4 -74°; C2-O3-C4-C5 177°; O3-C4-C5-C6 -174° | 0.5
3: Br1-C2-O3-C4 72°; C2-O3-C4-C5 177°; O3-C4-C5-C6 -71° | 0.6
4: Br1-C2-O3-C4 -72°; C2-O3-C4-C5 -177°; O3-C4-C5-C6 170° | 2.3